Heats of reaction, computed (gas phase, 298.15 K, ±0.4 to 0.9 kcal/mol)

reaction: type; ΔH (kcal/mol); ΔG (kcal/mol)
C#CCN(C)C(=O)CC#N + C = C#CCN(C)C(=O)CC + C#N: exchange of groups with methane; 6.7; 6.3
CC#CC1CCC(c2ccc([N+](=O)[O-])cc2)CC1 + [H][H] = CC=CC1CCC(c2ccc([N+](=O)[O-])cc2)CC1: hydrogenation of the C#C bond to C=C; -38.4; -29.0
CC(N)CF + C = CC + NCCF: exchange of groups with methane; 6.0; 5.1
COC(=O)C1CC(S(C)(=O)=O)CO1 + ClCl = CS(=O)(=O)C1COC(C(=O)OCCl)C1 + Cl: chlorination of a saturated carbon; -26.7; -25.4